Reaction energies (computed, isolated molecules, 298.15 K, from a machine-learned potential, ±1 kcal/mol)

reaction,type,reaction enthalpy (kcal/mol),ΔG (kcal/mol)
CC#CC=CC=CC=Cc1ccc(N)cc1 + nitric acid (O[N+](=O)[O-]) ⇌ CC#CC=CC=CC=Cc1ccc(N)cc1[N+](=O)[O-] + water (O),nitration of the aromatic ring with nitric acid,-27.1,-25.1